Calculated bond lengths and angles (isolated molecules, atoms numbered as in the SMILES, hydrogens last)

**N#C[C@@H](SCOCN)C(=O)c1ncsn1**

bond: length (Å)
N1#C2: 1.156
C2-C3: 1.460
C3-S4: 1.823
S4-C5: 1.797
C5-O6: 1.402
O6-C7: 1.446
C7-N8: 1.415
C3-C9: 1.529
C9=O10: 1.203
C9-C11: 1.494
C11:N12: 1.364
N12:C13: 1.306
C13:S14: 1.707
S14:N15: 1.639
N15:C11: 1.316

angle: value (degrees)
N1-C2-C3: 178.4
C2-C3-S4: 111.2
C2-C3-C9: 110.5
S4-C3-C9: 111.3
C3-S4-C5: 98.5
S4-C5-O6: 109.4
C5-O6-C7: 113.1
O6-C7-N8: 110.8
C3-C9-O10: 122.6
C3-C9-C11: 115.7
O10-C9-C11: 121.7
C9-C11-N12: 120.2
C9-C11-N15: 119.9
N12-C11-N15: 119.8

**N#C[C@@H](Sc1nnno1)C(F)F**

bond: length (Å)
N1#C2: 1.155
C2-C3: 1.460
C3-S4: 1.824
S4-C5: 1.728
C5:N6: 1.303
N6:N7: 1.378
N7:N8: 1.240
N8:O9: 1.453
C3-C10: 1.527
C10-F11: 1.349
C10-F12: 1.347
O9:C5: 1.318

angle: value (degrees)
N1-C2-C3: 178.8
C2-C3-S4: 107.2
C2-C3-C10: 111.2
S4-C3-C10: 111.7
C3-S4-C5: 97.2
S4-C5-N6: 127.9
S4-C5-O9: 118.0
N6-C5-O9: 114.1
C5-N6-N7: 103.3
N6-N7-N8: 113.1
N7-N8-O9: 106.6
N8-O9-C5: 102.9
C3-C10-F11: 108.2
C3-C10-F12: 110.1

**N#C[C@@H](c1ccc(C(=O)c2nc(O)co2)nc1)N1CCCCCC1**

bond: length (Å)
N1#C2: 1.157
C2-C3: 1.488
C3-C4: 1.517
C4:C5: 1.387
C5:C6: 1.389
C6:C7: 1.389
C7-C8: 1.495
C8=O9: 1.213
C8-C10: 1.481
C10:N11: 1.302
N11:C12: 1.367
C12-O13: 1.342
C12:C14: 1.358
C14:O15: 1.366
C7:N16: 1.338
N16:C17: 1.328
C3-N18: 1.451
N18-C19: 1.463
C19-C20: 1.525
C20-C21: 1.528
C21-C22: 1.523
C22-C23: 1.525
C23-C24: 1.533
C17:C4: 1.397
C24-N18: 1.468
O15:C10: 1.342

angle: value (degrees)
N1-C2-C3: 177.7
C2-C3-C4: 110.7
C2-C3-N18: 113.4
C4-C3-N18: 111.2
C3-C4-C5: 124.0
C3-C4-C17: 117.8
C5-C4-C17: 118.3
C4-C5-C6: 118.7
C5-C6-C7: 118.4
C6-C7-C8: 118.7
C6-C7-N16: 123.8
C8-C7-N16: 117.4
C7-C8-O9: 121.4
C7-C8-C10: 118.0

**N#C[C@@H](c1cn(C(N)=O)nn1)c1cnn[nH]1**

bond: length (Å)
N1#C2: 1.155
C2-C3: 1.466
C3-C4: 1.503
C4:C5: 1.367
C5:N6: 1.354
N6-C7: 1.440
C7-N8: 1.339
C7=O9: 1.202
N6:N10: 1.345
N10:N11: 1.296
C3-C12: 1.502
C12:C13: 1.370
C13:N14: 1.362
N14:N15: 1.301
N15:N16: 1.340
N11:C4: 1.366
N16:C12: 1.351

angle: value (degrees)
N1-C2-C3: 178.8
C2-C3-C4: 110.2
C2-C3-C12: 110.2
C4-C3-C12: 112.4
C3-C4-C5: 131.2
C3-C4-N11: 120.0
C5-C4-N11: 108.8
C4-C5-N6: 103.6
C5-N6-C7: 126.3
C5-N6-N10: 111.4
C7-N6-N10: 122.3
N6-C7-N8: 112.3
N6-C7-O9: 119.4
N8-C7-O9: 128.2